## Conformers of O=C(CCl)/N=C\[C@@H]1CO1 (calculated, isolated molecules, atoms numbered as in the SMILES, hydrogens last, ±0.1 kcal/mol)

conformer  shape                                                   ΔE (kcal/mol)
1          O1-C2-C3-Cl4 164°; O1-C2-N5-C6 -91°; N5-C6-C7-C8 54°    0.00
2          O1-C2-C3-Cl4 -121°; O1-C2-N5-C6 73°; N5-C6-C7-C8 -139°  0.85
3          O1-C2-C3-Cl4 124°; O1-C2-N5-C6 -80°; N5-C6-C7-C8 -140°  0.92
4          O1-C2-C3-Cl4 4°; O1-C2-N5-C6 -85°; N5-C6-C7-C8 52°      1.08
5          O1-C2-C3-Cl4 -99°; O1-C2-N5-C6 -89°; N5-C6-C7-C8 52°    1.71